**Enthalpies of homolysis (calculated, gas phase, 298.15 K, ±0.5 kcal/mol)**

**C=CCC(N)CC=C**

bond: radicals formed; enthalpy of homolysis (kcal/mol)
- C-C: [CH2]C=C (allyl radical) + C=CC[CH]N; 68.2
- C-N: C=CC[CH]CC=C + [NH2] (amino radical); 87.4
- C-H: C=C[CH]C(N)CC=C + [H] (hydrogen atom); 87.4
- C-H: C=CC[C](N)CC=C + [H] (hydrogen atom); 90.2
- N-H: C=CCC([NH])CC=C + [H] (hydrogen atom); 100.8
- C-C: [CH]=C (vinyl radical) + [CH2]C(N)CC=C; 101.9
- C-H: C=[C]CC(N)CC=C + [H] (hydrogen atom); 107.0
- C-H: [CH]=CCC(N)CC=C + [H] (hydrogen atom); 111.2

**CC(C)(C)C=CC=C=O**

- C-C: [CH3] (methyl radical) + C[C](C)C=CC=C=O; 69.7
- C-H: CC(C)(C)C=C[C]=C=O + [H] (hydrogen atom); 94.9
- C-C: C[C](C)C (tert-butyl radical) + [CH]=CC=C=O; 98.9
- C-H: [CH2]C(C)(C)C=CC=C=O + [H] (hydrogen atom); 102.2
- C-H: CC(C)(C)C=[C]C=C=O + [H] (hydrogen atom); 105.9
- C-C: [CH]=CC(C)(C)C + [CH]=C=O; 106.6
- C-H: CC(C)(C)[C]=CC=C=O + [H] (hydrogen atom); 109.2